# Enthalpies of homolysis (calculated, gas phase, 298.15 K, from a machine-learned potential, ±0.018 eV)

## C=C(C)CBr

bond: radicals formed | enthalpy of homolysis (eV)
- C-H: [CH]=C(C)CBr + [H] (hydrogen atom) | 4.878
- C-C: C=[C]C + [CH2]Br | 4.285
- C-C: C=[C]CBr + [CH3] (methyl radical) | 4.276
- C-H: [CH2]C(=C)CBr + [H] (hydrogen atom) | 3.890
- C-H: C=C(C)[CH]Br + [H] (hydrogen atom) | 3.777
- C-Br: [CH2]C(=C)C + [Br] (bromine atom) | 2.519

## CC(C)(C)CBr

- C-H: [CH2]C(C)(C)CBr + [H] (hydrogen atom) | 4.427
- C-H: CC(C)(C)[CH]Br + [H] (hydrogen atom) | 4.310
- C-C: C[C](C)C (tert-butyl radical) + [CH2]Br | 3.809
- C-C: [CH3] (methyl radical) + C[C](C)CBr | 3.604
- C-Br: [CH2]C(C)(C)C + [Br] (bromine atom) | 3.137

## CC(C)CBr

- C-H: [CH2]C(C)CBr + [H] (hydrogen atom) | 4.416
- C-H: CC(C)[CH]Br + [H] (hydrogen atom) | 4.300
- C-H: C[C](C)CBr + [H] (hydrogen atom) | 4.010
- C-C: C[CH]C (isopropyl radical) + [CH2]Br | 3.846
- C-C: [CH3] (methyl radical) + C[CH]CBr | 3.703
- C-Br: [CH2]C(C)C + [Br] (bromine atom) | 3.112

## CN(C)CBr

- C-H: CN(C)[CH]Br + [H] (hydrogen atom) | 4.271
- C-H: [CH2]N(C)CBr + [H] (hydrogen atom) | 4.094
- C-N: C[N]C + [CH2]Br | 3.733
- C-N: [CH3] (methyl radical) + C[N]CBr | 3.689
- C-Br: [CH2]N(C)C + [Br] (bromine atom) | 3.003

## C[Si](C)(C)CBr

- C-H: [CH2][Si](C)(C)CBr + [H] (hydrogen atom) | 4.382
- C-H: C[Si](C)(C)[CH]Br + [H] (hydrogen atom) | 4.159
- C-Si: [CH3] (methyl radical) + C[Si](C)CBr | 3.989
- C-Si: C[Si](C)C + [CH2]Br | 3.961
- C-Br: [CH2][Si](C)(C)C + [Br] (bromine atom) | 3.004

## ClCCBr

- C-H: ClC[CH]Br + [H] (hydrogen atom) | 4.285
- C-H: Cl[CH]CBr + [H] (hydrogen atom) | 4.159
- C-C: [CH2]Cl + [CH2]Br | 3.825
- C-Cl: [Cl] (chlorine atom) + [CH2]CBr | 3.555
- C-Br: [CH2]CCl + [Br] (bromine atom) | 3.040

## FC(F)(F)CBr

- C-F: [F] (fluorine atom) + F[C](F)CBr | 5.364
- C-H: FC(F)(F)[CH]Br + [H] (hydrogen atom) | 4.366
- C-C: F[C](F)F + [CH2]Br | 4.166
- C-Br: [CH2]C(F)(F)F + [Br] (bromine atom) | 2.987

## FC(F)(F)OCBr

- C-F: [F] (fluorine atom) + F[C](F)OCBr | 5.497
- C-H: FC(F)(F)O[CH]Br + [H] (hydrogen atom) | 4.322
- C-O: F[C](F)F + [O]CBr | 4.307
- C-O: [O]C(F)(F)F + [CH2]Br | 4.083
- C-Br: [CH2]OC(F)(F)F + [Br] (bromine atom) | 2.916